# Conformers, calculated (gas phase, atoms numbered as in the SMILES, hydrogens last, from a machine-learned potential, ±0.4 kJ/mol)

## COc1ccc(S/C=N\[C@@H]2CCO[C@H]3CCCS[C@@H]3C2)s1

conformer: shape | relative energy (kJ/mol)
1: C1-O2-C3-C4 0°; C5-C6-S7-C8 -96°; C6-S7-C8-N9 179°; C8-N9-C10-C11 -149°; O13 on C14 equatorial; C20 on C19 equatorial | 0.0
2: C1-O2-C3-C4 1°; C5-C6-S7-C8 95°; C6-S7-C8-N9 -179°; C8-N9-C10-C11 -94°; O13 on C14 equatorial; C20 on C19 equatorial | 0.1
3: C1-O2-C3-C4 0°; C5-C6-S7-C8 -101°; C6-S7-C8-N9 -174°; C8-N9-C10-C11 -156°; O13 on C14 equatorial; C20 on C19 equatorial | 2.9
4: C1-O2-C3-C4 -1°; C5-C6-S7-C8 91°; C6-S7-C8-N9 -177°; C8-N9-C10-C11 75°; O13 on C14 equatorial; C20 on C19 equatorial | 13.1
5: C1-O2-C3-C4 -180°; C5-C6-S7-C8 -99°; C6-S7-C8-N9 -175°; C8-N9-C10-C11 71°; O13 on C14 equatorial; C20 on C19 equatorial | 19.6

## CC(=O)/N=C\C(N)=O

1: C1-C2-N4-C5 106°; N4-C5-C6-N7 32°; C5-C6-N7-H13 177°; hydrogen bond N7-H···O3 2.09 Å | 0.0
2: C1-C2-N4-C5 108°; N4-C5-C6-N7 31°; C5-C6-N7-H13 10°; hydrogen bond N7-H···O3 2.07 Å | 0.1

## C#Cc1cccc(C(C)C)n1

1: C6-C7-C8-C9 -118° | 0.0
2: C6-C7-C8-C9 62° | 3.7

## C[C@@H](C[Si](C)(C)C)OC(=O)C[S@](C)=O

1: C1-C2-C3-Si4 174°; C2-C3-Si4-C5 158°; C1-C2-O8-C9 83°; C2-O8-C9-O10 -1°; O8-C9-C11-S12 -97° | 0.0
2: C1-C2-C3-Si4 176°; C2-C3-Si4-C5 -82°; C1-C2-O8-C9 84°; C2-O8-C9-O10 7°; O8-C9-C11-S12 100° | 0.9
3: C1-C2-C3-Si4 -69°; C2-C3-Si4-C5 -40°; C1-C2-O8-C9 152°; C2-O8-C9-O10 5°; O8-C9-C11-S12 96° | 2.8
4: C1-C2-C3-Si4 -67°; C2-C3-Si4-C5 -38°; C1-C2-O8-C9 157°; C2-O8-C9-O10 -2°; O8-C9-C11-S12 -100° | 3.3
5: C1-C2-C3-Si4 56°; C2-C3-Si4-C5 -79°; C1-C2-O8-C9 73°; C2-O8-C9-O10 6°; O8-C9-C11-S12 93° | 3.3